Reaction thermochemistry (calculated, gas phase, 298.15 K, from a machine-learned potential, ±2 kJ/mol):

reaction: ΔH (kJ/mol), Gibbs energy of reaction (kJ/mol)
- OB(O)C1(Cl)CN1 + Cl = OB(O)C1CN1 + ClCl: 127, 126
- OB(O)C1NC1Cl + Cl = OB(O)C1CN1 + ClCl: 124, 122